**Computed dissociation curves of CSCC(=O)O and c1ccsc1, H···C (isolated molecules, molecules kept rigid in the shapes that they have in contact, zero with the same shapes far apart, ±0.1 kcal/mol)**

distance (Å): energy (kcal/mol)
1.94: -2.5
2.14: -4.6
2.34: -5.1
2.54: -4.8
2.74: -4.2
3.04: -3.3
3.34: -2.5
3.84: -1.5
4.34: -0.9
5.34: -0.4
6.34: -0.2
8.34: -0.1